A distorted molecule: computed positions (Å), relaxed positions (Å), forces (eV/Å, ±0.009) and work on the way back, half of force times distance (eV); atoms in the order of the SMILES, hydrogens last

C#Cc1ccc([S@@](C)=O)s1

| atom | x (Å) | y (Å) | z (Å) | x0 (Å) | y0 (Å) | z0 (Å) | Fx (eV/Å) | Fy (eV/Å) | Fz (eV/Å) | work (eV) |
| --- | --- | --- | --- | --- | --- | --- | --- | --- | --- | --- |
| C1 | 3.499 | -1.812 | 1.887 | 3.499 | -1.829 | 1.796 | 2.919 | -1.145 | 0.840 | -0.028 |
| C2 | 2.487 | -1.391 | 1.480 | 2.429 | -1.379 | 1.466 | -6.088 | 2.437 | -1.928 | 0.205 |
| C3 | 1.175 | -0.815 | 1.038 | 1.186 | -0.831 | 1.064 | 3.215 | -0.108 | 0.563 | 0.026 |
| C4 | -0.086 | -1.255 | 1.173 | -0.070 | -1.360 | 1.221 | 0.221 | -7.145 | 3.252 | 0.455 |
| C5 | -1.127 | -0.575 | 0.658 | -1.087 | -0.531 | 0.684 | 2.011 | 3.914 | -1.471 | 0.107 |
| C6 | -0.532 | 0.604 | 0.115 | -0.578 | 0.605 | 0.120 | -4.158 | -0.489 | -0.432 | 0.094 |
| S7 | -1.612 | 1.886 | -0.618 | -1.594 | 1.893 | -0.567 | 1.542 | 0.722 | 1.081 | 0.044 |
| C8 | -0.986 | 1.702 | -2.300 | -1.064 | 1.679 | -2.272 | -7.422 | -2.032 | 0.593 | 0.321 |
| O9 | -3.001 | 1.429 | -0.514 | -2.982 | 1.392 | -0.488 | -0.181 | -0.606 | -0.360 | 0.005 |
| S10 | 1.090 | 0.690 | 0.260 | 1.129 | 0.698 | 0.258 | 2.124 | 0.972 | -0.345 | 0.046 |
| H11 | 4.448 | -2.187 | 2.096 | 4.437 | -2.230 | 2.092 | 0.721 | -0.339 | 0.372 | 0.003 |
| H12 | -0.188 | -2.335 | 1.691 | -0.243 | -2.308 | 1.705 | -0.015 | 2.594 | -1.144 | 0.027 |
| H13 | -2.147 | -0.719 | 0.712 | -2.147 | -0.736 | 0.701 | -1.772 | -0.466 | 0.020 | 0.004 |
| H14 | -1.339 | 0.688 | -2.559 | -1.290 | 0.659 | -2.573 | 0.714 | 0.332 | -0.245 | 0.014 |
| H15 | -1.615 | 2.399 | -2.831 | -1.628 | 2.394 | -2.866 | 0.236 | 0.379 | -0.493 | 0.006 |
| H16 | -0.041 | 1.877 | -2.305 | 0.004 | 1.885 | -2.343 | 5.933 | 0.981 | -0.301 | 0.143 |

Sum of the work: 1.472 eV. Energy above the relaxed shape: 1.452 eV